Calculated vibrations (gas phase, harmonic):

CC[C@H]1CCC[C@H](C(=O)OC)N1, C9H17NO2:

Harmonic vibrations (cm^-1): 36, 67, 92, 106, 156, 174, 193, 218, 250, 267, 334, 354, 364, 422, 458, 490, 522, 597, 606, 752, 790, 823, 826, 868, 884, 910, 947, 960, 1009, 1028, 1042, 1070, 1082, 1126, 1132, 1155, 1183, 1185, 1212, 1219, 1237, 1258, 1294, 1304, 1316, 1335, 1364, 1371, 1382, 1393, 1400, 1417, 1420, 1475, 1479, 1486, 1492, 1496, 1500, 1504, 1508, 1509, 1530, 1783, 2945, 3017, 3026, 3030, 3032, 3037, 3057, 3066, 3073, 3080, 3084, 3110, 3115, 3121, 3149, 3180, 3533
Zero-point energy: 680.8 kJ/mol
Entropy at 298.15 K (vibrations below 60 cm^-1 counted as 60): 462.0 J/(mol K)
Rotational constants (GHz): 1.437, 0.647, 0.514

CC#C[C@H]1C(=O)N[C@H]1Cl, C6H6ClNO:

Harmonic vibrations (cm^-1): 8, 59, 66, 95, 218, 244, 326, 368, 390, 432, 474, 522, 657, 686, 789, 884, 928, 972, 1030, 1056, 1058, 1145, 1176, 1203, 1282, 1317, 1349, 1382, 1420, 1491, 1491, 1883, 2327, 3052, 3083, 3128, 3128, 3136, 3626
Zero-point energy: 286.4 kJ/mol
Entropy at 298.15 K (vibrations below 60 cm^-1 counted as 60): 412.3 J/(mol K)
Rotational constants (GHz): 1.643, 1.085, 0.718

CC(=O)Cc1cccc(/C=C/C(N)=O)c1, C12H13NO2:

Harmonic vibrations (cm^-1): 20, 28, 44, 68, 84, 102, 106, 128, 144, 204, 233, 275, 297, 347, 385, 441, 473, 512, 522, 549, 559, 578, 638, 658, 701, 736, 770, 800, 822, 872, 899, 915, 928, 930, 965, 994, 1012, 1017, 1032, 1050, 1092, 1114, 1162, 1175, 1189, 1239, 1260, 1275, 1295, 1331, 1339, 1353, 1396, 1397, 1470, 1476, 1483, 1487, 1522, 1627, 1630, 1652, 1691, 1759, 1771, 3041, 3058, 3112, 3121, 3161, 3165, 3170, 3175, 3181, 3184, 3203, 3613, 3753
Zero-point energy: 591.9 kJ/mol
Entropy at 298.15 K (vibrations below 60 cm^-1 counted as 60): 526.5 J/(mol K)
Rotational constants (GHz): 0.893, 0.304, 0.239

[N-]=[N+]=NCC(=O)NCc1ccccc1, C9H10N4O:

Harmonic vibrations (cm^-1): 18, 20, 40, 61, 98, 117, 171, 217, 247, 318, 381, 410, 451, 486, 523, 564, 589, 618, 628, 644, 698, 715, 769, 831, 865, 869, 938, 991, 994, 1000, 1011, 1018, 1034, 1050, 1104, 1110, 1174, 1200, 1238, 1238, 1265, 1293, 1318, 1338, 1355, 1368, 1393, 1474, 1482, 1490, 1533, 1577, 1634, 1655, 1744, 2190, 3049, 3069, 3102, 3127, 3168, 3179, 3188, 3197, 3208, 3623
Zero-point energy: 493.3 kJ/mol
Entropy at 298.15 K (vibrations below 60 cm^-1 counted as 60): 479.9 J/(mol K)
Rotational constants (GHz): 1.327, 0.309, 0.289